Tautomers (calculated, isolated molecules, 298.15 K, machine-learned potential, ±2 kJ/mol):

tautomer A: tautomer B | ΔH (A to B) (kJ/mol) | ΔG (A to B) (kJ/mol)
- CC(=O)OCC=NCS: C=C(O)OCC=NCS | 107 | 113
- C=C(C)CNC(=O)C(N)C(C)C: C=C(C)CN=C(O)C(N)C(C)C | 59 | 60
- C=C(C)CNC(=O)C(N)C(C)C: C=C(C)CNC(O)=C(N)C(C)C | 111 | 111
- C=C(C)CNC(=O)C(N)C(C)C: C=C(C)CNC(O)C(=N)C(C)C | 93 | 94
- C=C(C)CNC(=O)C(N)C(C)C: C=C(C)CNC(O)C(N)=C(C)C | 112 | 108